**Calculated proton affinities of CS(=O)(=O)C(CF)C(=O)NCO (isolated molecules, 298.15 K, machine-learned potential, ±2 kJ/mol)**

ion formed: atom | proton affinity (kJ/mol)
CS(=O)(=O)C(CF)C(=[OH+])NCO: O | 858.6
CS(=O)(=O)C(CF)C(=O)NC[OH2+]: O | 825.6